## Calculated reaction enthalpies from bond strengths (gas phase, 298.15 K, bond dissociation enthalpies in kcal/mol, machine-learned potential, ±0.5 kcal/mol)

CC(C)c1ccc(F)cn1 + hydrogen ([H][H]) -> 2-isopropylpyridine (CC(C)c1ccccn1) + hydrogen fluoride (F): ΔH -20.1 kcal/mol
  broken: C-F in CC(C)c1ccc(F)cn1 125.6, H-H in hydrogen ([H][H]) 104.1
  formed: C-H in 2-isopropylpyridine (CC(C)c1ccccn1) 113.5, F-H in hydrogen fluoride (F) 136.3

CC(C)c1ccc(F)nc1 + methane (C) -> Cc1ccc(F)nc1 + propane (CCC): ΔH 4.0 kcal/mol
  broken: C-C in CC(C)c1ccc(F)nc1 103.0, C-H in methane (C) 104.7
  formed: C-C in Cc1ccc(F)nc1 105.3, C-H in propane (CCC) 98.4